Calculated enthalpies of homolysis (gas phase, 298.15 K, ±0.5 kcal/mol)

N#Cc1cc(CN)nc(C(=O)O)n1:

bond	radicals formed	enthalpy of homolysis (kcal/mol)
C-H	N#Cc1cc([CH]N)nc(C(=O)O)n1 + hydrogen atom ([H])	71.5
C-N	[CH2]c1cc(C#N)nc(C(=O)O)n1 + amino radical ([NH2])	76.9
C-C	N#Cc1c[c]nc(C(=O)O)n1 + [CH2]N	96.0
C-C	N#Cc1cc(CN)n[c]n1 + O=[C]O	98.4
N-H	N#Cc1cc(C[NH])nc(C(=O)O)n1 + hydrogen atom ([H])	100.2
C-O	N#Cc1cc(CN)nc([C]=O)n1 + hydroxyl radical ([OH])	110.6
O-H	N#Cc1cc(CN)nc(C([O])=O)n1 + hydrogen atom ([H])	110.6
C-H	N#Cc1[c]c(CN)nc(C(=O)O)n1 + hydrogen atom ([H])	117.0
C-C	[C]#N + NCc1c[c]nc(C(=O)O)n1	123.9

N#Cc1nc(CN)cc([N+](=O)[O-])n1:

bond	radicals formed	enthalpy of homolysis (kcal/mol)
C-N	N#Cc1n[c]cc(CN)n1 + O=[N+][O-]	62.9
C-H	N#Cc1nc([CH]N)cc([N+](=O)[O-])n1 + hydrogen atom ([H])	72.2
C-N	[CH2]c1cc([N+](=O)[O-])nc(C#N)n1 + amino radical ([NH2])	76.6
C-C	N#Cc1n[c]cc([N+](=O)[O-])n1 + [CH2]N	96.9
N-H	N#Cc1nc(C[NH])cc([N+](=O)[O-])n1 + hydrogen atom ([H])	100.4
C-H	N#Cc1nc(CN)[c]c([N+](=O)[O-])n1 + hydrogen atom ([H])	118.0
C-C	[C]#N + NCc1cc([N+](=O)[O-])n[c]n1	124.2

N#Cc1nc(F)cc(Cl)n1:

bond	radicals formed	enthalpy of homolysis (kcal/mol)
C-Cl	N#Cc1n[c]cc(F)n1 + chlorine atom ([Cl])	92.9
C-H	N#Cc1nc(F)[c]c(Cl)n1 + hydrogen atom ([H])	118.4
C-C	[C]#N + Fc1cc(Cl)n[c]n1	123.8
C-F	N#Cc1n[c]cc(Cl)n1 + fluorine atom ([F])	126.1

N#Cc1nc(O)cc(Cl)n1:

bond	radicals formed	enthalpy of homolysis (kcal/mol)
C-Cl	N#Cc1n[c]cc(O)n1 + chlorine atom ([Cl])	93.1
O-H	N#Cc1nc([O])cc(Cl)n1 + hydrogen atom ([H])	106.7
C-O	N#Cc1n[c]cc(Cl)n1 + hydroxyl radical ([OH])	117.9
C-H	N#Cc1nc(O)[c]c(Cl)n1 + hydrogen atom ([H])	118.0
C-C	[C]#N + Oc1cc(Cl)n[c]n1	124.4